**Computed reaction enthalpies from bond strengths (gas phase, 298.15 K, bond dissociation enthalpies in kJ/mol, ±1.9 kJ/mol)**

C1CC1C1CC1 (cyclopropylcyclopropane) + CCl (chloromethane) → CC1CC1 (methylcyclopropane) + ClC1CC1 (chlorocyclopropane); broken C-C in C1CC1C1CC1 (cyclopropylcyclopropane) 448.2, C-Cl in CCl (chloromethane) 349.7; formed C-C in CC1CC1 (methylcyclopropane) 412.3, C-Cl in ClC1CC1 (chlorocyclopropane) 383.8; ΔH 797.9 - 796.1 = 1.8 kJ/mol